Geometry and vibrations, computed (isolated molecules, Å, at the energy minimum)

**CC(C)(C/C=N\O)[C@@H]1CSC[C@H]1S(=O)(=O)c1c[nH]nn1, C11H18N4O3S2**

Frequencies (harmonic, cm-1): 20, 33, 52, 58, 74, 86, 106, 150, 159, 170, 188, 196, 241, 246, 257, 274, 286, 302, 327, 345, 353, 371, 384, 411, 416, 452, 479, 508, 541, 578, 598, 613, 648, 668, 690, 724, 730, 750, 777, 845, 857, 859, 884, 912, 915, 928, 934, 957, 975, 980, 998, 1010, 1012, 1038, 1045, 1070, 1103, 1120, 1147, 1157, 1175, 1192, 1212, 1223, 1239, 1249, 1261, 1273, 1296, 1300, 1311, 1327, 1328, 1338, 1351, 1380, 1386, 1400, 1414, 1434, 1475, 1481, 1484, 1486, 1494, 1500, 1513, 1516, 1548, 1704, 3034, 3037, 3050, 3056, 3068, 3076, 3080, 3106, 3109, 3121, 3124, 3139, 3141, 3150, 3177, 3299, 3660, 3842
Zero-point energy: 190.9 kcal/mol
Entropy at 298.15 K (vibrations below 60 cm^-1 counted as 60): 604.0 J/(mol K)
Rotational constants (GHz): 0.359, 0.282, 0.238

38
CC(C)(C/C=N\O)[C@@H]1CSC[C@H]1S(=O)(=O)c1c[nH]nn1
C 0.6110 -1.5046 0.5386
H -3.9332 1.1338 2.5402
H 1.7745 1.6868 0.6942
N -3.2212 0.4366 2.4089
H -1.3924 3.4356 0.5415
C 1.3658 -1.6146 1.8732
C 1.0793 0.1812 -1.4055
S -1.0198 -2.2186 0.7143
H 3.1255 0.7815 -0.9232
H 0.7881 -1.8163 -2.2370
H -1.3439 1.4889 -2.7461
H 1.8781 -2.5674 1.9665
C 0.6996 1.6191 -1.8406
C 0.4279 -0.7990 -2.3847
C -2.8804 -0.2226 1.2897
H 1.1574 2.3523 -1.1804
O -0.7485 2.9178 0.0535
C -0.7762 1.8577 -1.9007
C -1.8828 -1.0639 1.7139
H 1.1054 1.7752 -2.8425
N -1.6672 -0.8704 3.0461
H 0.6018 1.1223 1.8769
H 0.6869 -0.5117 -3.4054
H -3.3305 -0.0633 0.3281
H -0.4785 0.2899 0.0344
C 0.5636 -0.0372 0.0412
H -0.6551 -0.8246 -2.2881
S 2.5559 -0.2604 1.8561
H 1.0732 -2.1604 -0.2013
C 2.5955 0.0420 -1.5219
O -1.6968 -2.1763 -0.5506
N -2.4846 0.0439 3.4675
H 0.6922 -1.4975 2.7208
H 2.8914 0.1725 -2.5640
C 1.2993 0.8001 1.1043
O -0.8841 -3.4508 1.4248
N -1.5061 2.4654 -1.0460
H 2.9290 -0.9429 -1.1967

**CCO[C@@H](N)[C@@]1(CC)CC[C@]2(C=O)CC[C@@]2(O)C1, C14H25NO3**

Frequencies (harmonic, cm-1): 42, 59, 71, 93, 101, 132, 136, 171, 179, 181, 215, 238, 244, 254, 261, 271, 302, 313, 322, 334, 341, 357, 382, 405, 423, 457, 489, 498, 529, 582, 595, 634, 676, 696, 736, 775, 789, 805, 827, 863, 868, 890, 902, 917, 930, 945, 950, 993, 998, 1024, 1038, 1050, 1064, 1077, 1089, 1109, 1122, 1128, 1146, 1158, 1170, 1183, 1189, 1190, 1214, 1231, 1247, 1255, 1260, 1271, 1289, 1307, 1316, 1326, 1335, 1358, 1368, 1380, 1384, 1405, 1411, 1420, 1430, 1437, 1447, 1485, 1486, 1489, 1492, 1496, 1505, 1506, 1508, 1511, 1523, 1533, 1667, 1766, 2891, 2975, 3007, 3016, 3034, 3037, 3043, 3048, 3063, 3067, 3072, 3078, 3080, 3102, 3108, 3113, 3118, 3127, 3128, 3133, 3133, 3156, 3527, 3617, 3842
Zero-point energy: 239.4 kcal/mol
Entropy at 298.15 K (vibrations below 60 cm^-1 counted as 60): 578.0 J/(mol K)
Rotational constants (GHz): 0.734, 0.287, 0.265

43
CCO[C@@H](N)[C@@]1(CC)CC[C@]2(C=O)CC[C@@]2(O)C1
H -0.6494 -1.9888 0.7393
O -0.8368 0.5265 -2.5736
C -1.6170 0.4613 -1.3742
C -1.1287 -1.9937 -1.3563
H -4.3628 -0.8813 -1.9333
H -3.6004 1.2342 -0.8201
O -3.3001 -0.3710 0.9254
H -0.6471 -1.8898 -2.3265
H -1.4301 0.5868 -3.3244
C -3.0384 0.9604 -1.7077
H 3.1217 0.4619 2.6306
H 3.5556 -0.6486 -1.5522
C -2.2090 -0.9505 -1.1916
C 0.3918 -0.2714 -0.0455
C -3.3649 -0.5033 -2.1483
H 2.7269 -1.8356 -0.5622
C -2.9032 -1.1944 0.1359
H 0.3585 -0.4863 3.3100
H -3.1042 1.7502 -2.4551
C 0.9446 -0.1420 1.3878
C 2.4070 1.2940 2.5847
H -1.3119 0.9285 0.6503
O 1.5677 1.1344 1.4604
H 1.7494 1.0180 -1.1141
H 3.7855 2.7763 3.3024
C -0.1496 -1.7229 -0.1948
H -3.0939 -2.2707 0.3203
H 0.7061 -2.3954 -0.2777
C 2.8606 -0.7648 -0.7212
H -0.7281 0.3779 2.4434
C 3.1303 2.6121 2.4479
H 1.7104 -0.9117 1.5392
C 1.5514 -0.0512 -1.0456
H 1.8201 1.2783 3.5095
H 1.2082 -0.3614 -2.0299
H -1.5104 -3.0143 -1.2742
C -0.6975 0.8334 -0.2424
N -0.0565 -0.3757 2.3969
H -3.1324 -0.7031 -3.1935
H 2.4146 3.4301 2.3965
H -0.2076 1.7897 -0.4198
H 3.7301 2.6223 1.5398
H 3.3398 -0.3482 0.1639

**CCO[C@@H](N)[C@@]1(CC)CC[C@]2(C=O)CC[C@]2(O)C1, C14H25NO3**

Frequencies (harmonic, cm-1): 37, 47, 62, 88, 97, 119, 144, 152, 175, 225, 232, 236, 264, 267, 283, 284, 308, 320, 336, 356, 357, 374, 385, 406, 430, 480, 502, 531, 571, 584, 633, 648, 685, 713, 749, 778, 794, 815, 832, 842, 875, 900, 910, 944, 950, 961, 967, 985, 1003, 1033, 1046, 1059, 1067, 1077, 1099, 1111, 1113, 1143, 1151, 1172, 1185, 1190, 1201, 1211, 1237, 1240, 1256, 1267, 1274, 1288, 1296, 1309, 1339, 1352, 1357, 1368, 1373, 1385, 1400, 1409, 1420, 1431, 1432, 1440, 1469, 1481, 1484, 1489, 1498, 1499, 1504, 1508, 1515, 1516, 1518, 1533, 1662, 1767, 2942, 2998, 3002, 3013, 3024, 3026, 3038, 3041, 3050, 3061, 3063, 3066, 3074, 3075, 3091, 3109, 3112, 3117, 3121, 3131, 3132, 3135, 3521, 3614, 3626
Zero-point energy: 240.2 kcal/mol
Entropy at 298.15 K (vibrations below 60 cm^-1 counted as 60): 573.4 J/(mol K)
Rotational constants (GHz): 0.509, 0.386, 0.291

43
CCO[C@@H](N)[C@@]1(CC)CC[C@]2(C=O)CC[C@]2(O)C1
N -0.2314 1.0456 -2.8807
C -2.3086 0.8826 -0.8564
H -1.4876 0.5344 1.4591
C 0.4389 -0.3234 1.5689
C -0.6095 -1.7735 2.7898
H -1.9962 -1.9365 0.5105
C 1.1921 -2.6913 1.3026
C -0.9671 -2.0510 0.1759
H -1.2810 -1.3218 -1.8345
C 3.6580 1.7804 -1.0754
C 0.2044 -0.4953 3.0772
H 4.3680 2.5200 -1.4417
H -2.3919 1.8963 -0.4504
O 1.4656 -3.4399 0.3943
H -3.4771 -0.9477 -0.7651
H -4.3961 0.5257 -0.5066
H 1.1506 -0.7131 3.5689
H 0.3785 -1.2430 -1.2607
H 0.2128 1.7354 -3.4682
H 2.2898 2.0548 -2.7118
C 2.2801 2.0738 -1.6184
C -0.8655 0.3999 -0.5902
H 0.1082 0.1320 -3.1504
C -0.6628 -1.0819 -0.9667
H -0.8501 -3.0731 -0.1848
H -0.2925 0.3226 3.5971
C -0.0294 -1.8155 1.3473
O 1.3896 1.0840 -1.1253
C 0.0214 1.2882 -1.4863
H -0.2022 1.6568 1.0718
H -3.3816 -0.1033 0.7804
O 1.7808 -0.0415 1.2726
H 1.8576 -2.6156 2.1801
H 1.9332 3.0624 -1.2985
H -0.4095 -2.6364 3.4229
H 1.8040 0.3307 0.3776
H 3.6567 1.8078 0.0128
C -0.5493 0.6320 0.9087
H -0.2236 2.3378 -1.2839
H -1.6836 -1.5980 2.7670
H 3.9890 0.7944 -1.3956
H -2.4373 0.9683 -1.9346
C -3.4454 0.0359 -0.2991

**CCCSSCCl, C4H9ClS2**

Frequencies (harmonic, cm-1): 31, 68, 80, 107, 202, 225, 244, 265, 323, 385, 523, 678, 721, 744, 747, 857, 861, 920, 1060, 1080, 1121, 1172, 1251, 1252, 1267, 1330, 1375, 1417, 1436, 1468, 1500, 1508, 1515, 3036, 3041, 3049, 3085, 3090, 3110, 3119, 3122, 3171
Zero-point energy: 79.4 kcal/mol
Entropy at 298.15 K (vibrations below 60 cm^-1 counted as 60): 415.8 J/(mol K)
Rotational constants (GHz): 1.783, 0.908, 0.707

16
CCCSSCCl
H -1.4911 -0.6663 -2.0571
C 2.9380 -0.5303 1.1043
C -0.7985 -0.1957 0.5729
C -1.1314 0.8091 -0.5139
H -2.2185 0.9043 -2.3849
S 0.2365 0.4720 1.9102
H 3.9682 -0.2602 0.8877
H -0.3112 -1.0790 0.1648
H 2.8484 -0.9475 2.1011
C -1.9973 0.1837 -1.5994
H -1.6367 1.6668 -0.0676
H -0.2014 1.1771 -0.9492
H -1.7017 -0.5193 1.0969
H -2.9448 -0.1709 -1.1931
Cl 2.4725 -1.8155 -0.0489
S 1.9689 0.9717 0.9761

**COC(=O)N1C[C@@H]1C(N)=O, C5H8N2O3**

Frequencies (harmonic, cm-1): 46, 69, 92, 127, 153, 202, 266, 284, 347, 364, 434, 503, 550, 616, 661, 754, 812, 816, 860, 966, 974, 1022, 1090, 1097, 1126, 1142, 1180, 1189, 1222, 1249, 1321, 1367, 1448, 1484, 1498, 1510, 1516, 1610, 1777, 1799, 3069, 3141, 3153, 3185, 3188, 3242, 3594, 3735
Zero-point energy: 88.4 kcal/mol
Entropy at 298.15 K (vibrations below 60 cm^-1 counted as 60): 420.4 J/(mol K)
Rotational constants (GHz): 2.758, 0.764, 0.685

18
COC(=O)N1C[C@@H]1C(N)=O
N 1.6436 -2.0910 0.9062
H -0.3955 3.6040 0.5182
O 0.2512 1.7443 -0.1382
O 1.5627 -2.7543 -1.2688
C -0.7975 1.0269 0.2741
C -0.0478 3.1223 -0.3914
H 2.4606 -2.6450 1.0831
C 1.1520 -2.0675 -0.3546
H 0.8838 3.5616 -0.7270
O -1.9115 1.4531 0.4275
H -0.0948 -0.7524 -1.5550
H -0.8125 3.2081 -1.1583
H -2.2134 -1.0828 -0.2912
C -0.0171 -1.1494 -0.5524
C -1.2912 -1.3598 0.1994
H 1.3671 -1.3729 1.5514
H -1.3464 -2.1636 0.9182
N -0.3933 -0.2815 0.5589

**C=C[C@@H](OC/C=C/Br)C(C)C, C9H15BrO**

Frequencies (harmonic, cm-1): 16, 36, 62, 88, 109, 153, 173, 202, 224, 242, 269, 304, 326, 352, 410, 421, 448, 492, 546, 694, 735, 790, 861, 910, 934, 948, 958, 968, 991, 995, 1021, 1026, 1088, 1122, 1131, 1174, 1200, 1212, 1232, 1295, 1304, 1307, 1324, 1344, 1358, 1392, 1400, 1404, 1422, 1464, 1495, 1497, 1499, 1509, 1521, 1667, 1690, 2990, 3026, 3027, 3030, 3035, 3096, 3099, 3106, 3125, 3136, 3138, 3149, 3178, 3206, 3232
Zero-point energy: 139.1 kcal/mol
Entropy at 298.15 K (vibrations below 60 cm^-1 counted as 60): 491.3 J/(mol K)
Rotational constants (GHz): 1.211, 0.306, 0.295

26
C=C[C@@H](OC/C=C/Br)C(C)C
C 0.8981 0.7357 2.2995
C 0.1302 -2.2000 0.3525
H -1.7681 -0.3186 -2.0997
H -0.0338 2.7164 -0.6750
H -0.9929 2.7829 0.8024
O -0.8319 -1.2103 0.0342
H 0.6035 0.2609 -0.2405
H 1.0102 -2.3459 -1.6782
C -1.0179 2.5072 -0.2501
C 1.2608 -2.2173 -0.6324
H 1.8113 0.8399 1.7267
H -1.1562 0.2927 2.2856
H -2.2035 1.3642 -2.4245
H 0.9525 0.9269 3.3616
H 2.8281 -1.9216 0.7737
H -0.4096 -3.1453 0.3166
C 2.5238 -2.0675 -0.2521
C -1.4761 0.7155 -1.9370
Br 3.9682 -2.1003 -1.4604
C -0.3764 0.1282 0.2372
C -0.2454 0.4003 1.7049
C -1.3852 1.0422 -0.4518
H -1.7406 3.1475 -0.7545
H -0.5089 0.8789 -2.4180
H -2.3573 0.8501 0.0127
H 0.5171 -2.0627 1.3665